**Calculated tautomers (isolated molecules, 298.15 K, from a machine-learned potential, ±0.4 kcal/mol)**

| tautomer A | tautomer B | ΔH (A to B) (kcal/mol) | ΔG (A to B) (kcal/mol) |
| --- | --- | --- | --- |
| C=C(S)OCC1CCC1 | CC(=S)OCC1CCC1 | -14.9 | -15.1 |
| C=C(S)OCC1CO1 | CC(=S)OCC1CO1 | -15.1 | -15.3 |
| C=C(S)OCCC#N | CC(=S)OCCC#N | -14.7 | -14.7 |
| C=C(S)OCCC(=O)O | CC(=S)OCCC(=O)O | -14.9 | -15.0 |
| CC(=S)OCC=C(O)O | CC(=S)OCCC(=O)O | -21.4 | -22.3 |
| C=C(S)OCC=C(O)O | CC(=S)OCCC(=O)O | -39.0 | -39.4 |
| C=C(S)OCCCO | CC(=S)OCCCO | -16.5 | -16.0 |
| C=C(S)OCCCl | CC(=S)OCCCl | -14.8 | -14.7 |
| C=C(S)OCCO | CC(=S)OCCO | -14.4 | -14.6 |
| C=C(S)OCCl | CC(=S)OCCl | -13.5 | -13.6 |